**Computed bond strengths (gas phase, 298.15 K, ±2 kJ/mol)**

**FC1CCN(C2CC2)CC1**

bond	radicals formed	bond dissociation enthalpy (kJ/mol)
C-F	fluorine atom, [F] + [CH]1CCN(C2CC2)CC1	483
C-N	FC1CC[N]CC1 + [CH]1CC1	385
C-H	F[C]1CCN(C2CC2)CC1 + hydrogen atom, [H]	417
C-H	FC1[CH]CN(C2CC2)CC1 + hydrogen atom, [H]	424
C-H	FC1C[CH]N(C2CC2)CC1 + hydrogen atom, [H]	391
C-H	FC1CCN([C]2CC2)CC1 + hydrogen atom, [H]	417
C-H	FC1CCN(C2[CH]C2)CC1 + hydrogen atom, [H]	458

**CP(C)CC(O)(O)c1ccc(C(F)(F)F)cc1**

bond	radicals formed	bond dissociation enthalpy (kJ/mol)
C-P	methyl radical, [CH3] + C[P]CC(O)(O)c1ccc(C(F)(F)F)cc1	318
C-P	C[P]C + [CH2]C(O)(O)c1ccc(C(F)(F)F)cc1	320
C-C	[CH2]P(C)C + O[C](O)c1ccc(C(F)(F)F)cc1	312
C-O	CP(C)C[C](O)c1ccc(C(F)(F)F)cc1 + hydroxyl radical, [OH]	366
C-C	CP(C)C[C](O)O + FC(F)(F)c1cc[c]cc1	424
C-C	CP(C)CC(O)(O)c1cc[c]cc1 + F[C](F)F	464
C-F	CP(C)CC(O)(O)c1ccc([C](F)F)cc1 + fluorine atom, [F]	499
C-H	[CH2]P(C)CC(O)(O)c1ccc(C(F)(F)F)cc1 + hydrogen atom, [H]	408
C-H	CP(C)[CH]C(O)(O)c1ccc(C(F)(F)F)cc1 + hydrogen atom, [H]	409
O-H	CP(C)CC([O])(O)c1ccc(C(F)(F)F)cc1 + hydrogen atom, [H]	455
C-H	CP(C)CC(O)(O)c1[c]cc(C(F)(F)F)cc1 + hydrogen atom, [H]	476
C-H	CP(C)CC(O)(O)c1c[c]c(C(F)(F)F)cc1 + hydrogen atom, [H]	477